Proton affinities of COC(=O)c1ccc(-c2ccccc2)[nH]1, computed (gas phase, 298.15 K, machine-learned potential, ±0.03 eV)

ion formed: atom; proton affinity (eV)
COC(=[OH+])c1ccc(-c2ccccc2)[nH]1: O; 9.144